## Calculated reaction enthalpies from bond strengths (isolated molecules, 298.15 K, bond dissociation enthalpies in kJ/mol, ±2 kJ/mol)

C#Cc1c(SC)cccc1N(C)C + hydrogen ([H][H]) → C#Cc1ccccc1SC + dimethylamine (CNC); broken C-N in C#Cc1c(SC)cccc1N(C)C 395.8, H-H in hydrogen ([H][H]) 435.4; formed C-H in C#Cc1ccccc1SC 471.1, N-H in dimethylamine (CNC) 392.6; ΔH 831.2 - 863.7 = -32.5 kJ/mol

CC(=O)c1nnns1 + methane (C) → ethane (CC) + O=Cc1nnns1; broken C-C in CC(=O)c1nnns1 380.0, C-H in methane (C) 438.0; formed C-C in ethane (CC) 376.5, C-H in O=Cc1nnns1 392.5; ΔH 818.0 - 769.0 = 49.0 kJ/mol